# Conformers of N[C@H]([SiH3])C(=O)NCBr (calculated, gas phase, atoms numbered as in the SMILES, hydrogens last, ±0.4 kJ/mol)

conformer: shape | ΔE (kJ/mol)
1: H9-N1-C2-Si3 -159°; N1-C2-C4-O5 -169°; C2-C4-N6-C7 167°; C4-N6-C7-Br8 -88° | 0.0
2: H9-N1-C2-Si3 -39°; N1-C2-C4-O5 -162°; C2-C4-N6-C7 -174°; C4-N6-C7-Br8 91° | 0.8
3: H9-N1-C2-Si3 36°; N1-C2-C4-O5 164°; C2-C4-N6-C7 171°; C4-N6-C7-Br8 -92°; hydrogen bond N6-H···N1 2.15 Å | 2.3
4: H9-N1-C2-Si3 -88°; N1-C2-C4-O5 173°; C2-C4-N6-C7 -174°; C4-N6-C7-Br8 90° | 2.7
5: H9-N1-C2-Si3 83°; N1-C2-C4-O5 18°; C2-C4-N6-C7 18°; C4-N6-C7-Br8 73° | 14.5